## Proton affinities of OC1CCCC(c2ccccc2)N1 (computed, gas phase, 298.15 K, machine-learned potential, ±0.6 kcal/mol)

ion formed	atom	proton affinity (kcal/mol)
OC1CCCC(c2ccccc2)[NH2+]1	N	228.1